Computed reaction enthalpies from bond strengths (isolated molecules, 298.15 K, bond dissociation enthalpies in kcal/mol, ±0.5 kcal/mol)

COCNCC=O + chloromethane (CCl) -> methane (C) + COC(Cl)NCC=O
Broken: H-C in COCNCC=O 94.2, C-Cl in chloromethane (CCl) 83.6
Formed: H-C in methane (C) 104.7, C-Cl in COC(Cl)NCC=O 82.5
ΔH = 177.8 - 187.2 = -9.4 kcal/mol

COCNCNC(C)=O + hydrogen sulfide (S) -> methanethiol (CS) + CC(=O)NCNCO
Broken: C-O in COCNCNC(C)=O 83.9, S-H in hydrogen sulfide (S) 90.9
Formed: C-S in methanethiol (CS) 74.4, O-H in CC(=O)NCNCO 107.4
ΔH = 174.8 - 181.8 = -7.0 kcal/mol

COCNCSC + hydrogen ([H][H]) -> COCNCS + methane (C)
Broken: S-C in COCNCSC 73.4, H-H in hydrogen ([H][H]) 104.1
Formed: S-H in COCNCS 87.6, C-H in methane (C) 104.7
ΔH = 177.5 - 192.3 = -14.8 kcal/mol